# Torsional profiles (calculated, gas phase, the rest relaxed at each angle, atoms numbered as in the SMILES, hydrogens last, ±0.4 kJ/mol)

## CC(=N)c1ccco1

C1-C2-C4-C5 angle (degrees)	energy (kJ/mol)
-150	9
-120	18
-90	29
-60	20
-30	5
0	0
30	5
60	20
90	29
120	18
150	9
180	7

## CC(=O)NC1CCCC1

C1-C2-N4-C5 angle (degrees)	energy (kJ/mol)
-150	7
-120	32
-90	49
-60	25
-30	12
0	10
30	12
60	25
90	49
120	32
150	7
180	0

## C=C(S)/C=C/Br

C1-C2-C4-C5 angle (degrees)	energy (kJ/mol)
-150	5
-120	17
-90	18
-60	11
-30	11
0	15
30	11
60	11
90	18
120	17
150	5
180	0

## N#CCC1=CCCS1(=O)=O

C2-C3-C4-C5 angle (degrees)	energy (kJ/mol)
-150	21
-120	15
-90	13
-60	11
-30	4
0	0
30	4
60	11
90	13
120	15
150	21
180	28

## O[C@@H](F)Cl

H5-O1-C2-F3 angle (degrees)	energy (kJ/mol)
-150	12
-120	9
-90	3
-60	0
-30	6
0	14
30	15
60	13
90	14
120	16
150	15
180	12